Tautomers, calculated (isolated molecules, 298.15 K, ±1.2 kJ/mol)

tautomer A,tautomer B,ΔH (A to B) (kJ/mol),ΔG (A to B) (kJ/mol)
Cc1cnc[nH]1,Cc1c[nH]cn1,-2.6,-2.7